Electron affinities of radicals (calculated, isolated molecules, 298.15 K, machine-learned potential, ±0.6 kcal/mol):

radical: anion | electron affinity (kcal/mol)
O=C1OC(c2ccccc2)C[C]1Cl: O=C1OC(c2ccccc2)C[C-]1Cl | 48.9
O=C1OC(c2ccccc2)C[C]1CO: O=C1OC(c2ccccc2)C[C-]1CO | 49.3
[O]CC1CC(c2ccccc2)OC1=O: O=C1OC(c2ccccc2)CC1C[O-] | 59.4